**Conformers (calculated, gas phase, atoms numbered as in the SMILES, hydrogens last, ±0.4 kJ/mol)**

**C#CCCC[C@H](Br)c1ccc(C#N)cc1**

conformer: shape, relative energy (kJ/mol)
1: C2-C3-C4-C5 -53°; C3-C4-C5-C6 -51°; C4-C5-C6-Br7 -58°; C5-C6-C8-C9 63°, 0.0
2: C2-C3-C4-C5 52°; C3-C4-C5-C6 55°; C4-C5-C6-Br7 180°; C5-C6-C8-C9 -127°, 2.4
3: C2-C3-C4-C5 64°; C3-C4-C5-C6 -178°; C4-C5-C6-Br7 -175°; C5-C6-C8-C9 -125°, 2.4
4: C2-C3-C4-C5 63°; C3-C4-C5-C6 -178°; C4-C5-C6-Br7 -176°; C5-C6-C8-C9 -129°, 2.4
5: C2-C3-C4-C5 -63°; C3-C4-C5-C6 177°; C4-C5-C6-Br7 -176°; C5-C6-C8-C9 -120°, 2.9

**CSc1cccc(COc2ccnc(CSC3CCNCC3)c2)c1**

1: C1-S2-C3-C4 -166°; C6-C7-C8-O9 -171°; C7-C8-O9-C10 -79°; C8-O9-C10-C11 178°; N13-C14-C15-S16 -90°; S16 on C17 equatorial, 0.0
2: C1-S2-C3-C4 168°; C6-C7-C8-O9 -166°; C7-C8-O9-C10 68°; C8-O9-C10-C11 -173°; N13-C14-C15-S16 139°; S16 on C17 axial, 1.8
3: C1-S2-C3-C4 -1°; C6-C7-C8-O9 151°; C7-C8-O9-C10 -72°; C8-O9-C10-C11 180°; N13-C14-C15-S16 115°; S16 on C17 axial, 16.5
4: C1-S2-C3-C4 2°; C6-C7-C8-O9 69°; C7-C8-O9-C10 -177°; C8-O9-C10-C11 179°; N13-C14-C15-S16 141°; S16 on C17 equatorial, 20.2
5: C1-S2-C3-C4 0°; C6-C7-C8-O9 99°; C7-C8-O9-C10 -178°; C8-O9-C10-C11 179°; N13-C14-C15-S16 -122°; S16 on C17 equatorial, 26.0